Enthalpies of isomers of C7H15OP, computed (gas phase, 298.15 K, ±0.19 kcal/mol)

isomer: relative enthalpy (kcal/mol)
- CP(C)[C@@H]1C[C@H]1CCO: 0.0
- CP(C)[C@@H]1C[C@@H]1CCO: 1.6